# Computed conformers (gas phase, atoms numbered as in the SMILES, hydrogens last, ±0.004 eV)

## C[C@@H](S)Oc1ccccc1C(=O)N[C@@H]1CCCNc2nscc21

conformer,shape,ΔE (eV)
1,C1-C2-S3-H28 -175°; C1-C2-O4-C5 176°; C2-O4-C5-C6 -35°; C9-C10-C11-O12 -6°; C10-C11-N13-C14 180°,0.000
2,C1-C2-S3-H28 46°; C1-C2-O4-C5 167°; C2-O4-C5-C6 101°; C9-C10-C11-O12 -21°; C10-C11-N13-C14 177°,0.074
3,C1-C2-S3-H28 -170°; C1-C2-O4-C5 78°; C2-O4-C5-C6 2°; C9-C10-C11-O12 -7°; C10-C11-N13-C14 179°,0.104
4,C1-C2-S3-H28 47°; C1-C2-O4-C5 -71°; C2-O4-C5-C6 84°; C9-C10-C11-O12 -22°; C10-C11-N13-C14 174°,0.156
5,C1-C2-S3-H28 47°; C1-C2-O4-C5 70°; C2-O4-C5-C6 -99°; C9-C10-C11-O12 110°; C10-C11-N13-C14 -177°,0.199

## C[C@@H](S)Oc1ccnn1CCO

conformer,shape,ΔE (eV)
1,C1-C2-S3-H17 -174°; C1-C2-O4-C5 168°; C2-O4-C5-C6 -17°; N8-N9-C10-C11 43°; N9-C10-C11-O12 -71°; hydrogen bond O12-H···N8 2.03 Å,0.000
2,C1-C2-S3-H17 -168°; C1-C2-O4-C5 178°; C2-O4-C5-C6 -37°; N8-N9-C10-C11 85°; N9-C10-C11-O12 76°,0.043
3,C1-C2-S3-H17 45°; C1-C2-O4-C5 171°; C2-O4-C5-C6 -37°; N8-N9-C10-C11 77°; N9-C10-C11-O12 67°,0.045
4,C1-C2-S3-H17 46°; C1-C2-O4-C5 82°; C2-O4-C5-C6 -4°; N8-N9-C10-C11 48°; N9-C10-C11-O12 -70°; hydrogen bond O12-H···N8 2.03 Å,0.090
5,C1-C2-S3-H17 -60°; C1-C2-O4-C5 161°; C2-O4-C5-C6 3°; N8-N9-C10-C11 48°; N9-C10-C11-O12 -70°; hydrogen bond O12-H···N8 2.03 Å,0.120

## C[C@@H](S)[Si](C)(C)c1cc(F)c(N)c([C@H](N)C=O)c1

conformer,shape,ΔE (eV)
1,C1-C2-S3-H23 173°; C1-C2-Si4-C5 -55°; C2-Si4-C7-C8 -77°; C9-C11-N12-H31 148°; C11-C13-C14-N15 56°; hydrogen bond N12-H···N15 2.15 Å,0.000
2,C1-C2-S3-H23 67°; C1-C2-Si4-C5 172°; C2-Si4-C7-C8 71°; C9-C11-N12-H31 148°; C11-C13-C14-N15 56°; hydrogen bond N12-H···N15 2.16 Å,0.004
3,C1-C2-S3-H23 65°; C1-C2-Si4-C5 -67°; C2-Si4-C7-C8 -109°; C9-C11-N12-H31 148°; C11-C13-C14-N15 56°; hydrogen bond N12-H···N15 2.16 Å,0.005
4,C1-C2-S3-H23 180°; C1-C2-Si4-C5 -56°; C2-Si4-C7-C8 67°; C9-C11-N12-H31 148°; C11-C13-C14-N15 56°; hydrogen bond N12-H···N15 2.16 Å,0.025
5,C1-C2-S3-H23 64°; C1-C2-Si4-C5 49°; C2-Si4-C7-C8 80°; C9-C11-N12-H31 147°; C11-C13-C14-N15 57°; hydrogen bond N12-H···N15 2.17 Å,0.028

## C[C@@H](S)c1n[nH]c(Cc2nncc(Oc3cncnc3)n2)n1

conformer,shape,ΔE (eV)
1,C1-C2-S3-H27 67°; C1-C2-C4-N5 121°; N6-C7-C8-C9 -36°; C7-C8-C9-N10 41°; C12-C13-O14-C15 180°; hydrogen bond N6-H···N10 2.22 Å,0.000
2,C1-C2-S3-H27 175°; C1-C2-C4-N5 -5°; N6-C7-C8-C9 38°; C7-C8-C9-N10 -43°; C12-C13-O14-C15 179°; hydrogen bond N6-H···N10 2.23 Å,0.011
3,C1-C2-S3-H27 -178°; C1-C2-C4-N5 147°; N6-C7-C8-C9 41°; C7-C8-C9-N10 -47°; C12-C13-O14-C15 179°; hydrogen bond N6-H···N10 2.25 Å,0.029
4,C1-C2-S3-H27 68°; C1-C2-C4-N5 121°; N6-C7-C8-C9 49°; C7-C8-C9-N10 130°; C12-C13-O14-C15 -179°,0.040
5,C1-C2-S3-H27 66°; C1-C2-C4-N5 119°; N6-C7-C8-C9 -48°; C7-C8-C9-N10 -133°; C12-C13-O14-C15 176°,0.041

## C[C@@H](S[C@@H](CO)Oc1nc(N(C)C)no1)S(=O)(=O)NCO

conformer,shape,ΔE (eV)
1,C1-C2-S3-C4 -162°; C2-S3-C4-C5 83°; S3-C4-C5-O6 -162°; C4-C5-O6-H29 -169°; S3-C4-O7-C8 83°; hydrogen bond N19-H···N9 2.04 Å; hydrogen bond O21-H···O6 2.16 Å,0.000
2,C1-C2-S3-C4 -134°; C2-S3-C4-C5 157°; S3-C4-C5-O6 -180°; C4-C5-O6-H29 -64°; S3-C4-O7-C8 89°,0.060
3,C1-C2-S3-C4 -176°; C2-S3-C4-C5 141°; S3-C4-C5-O6 51°; C4-C5-O6-H29 177°; S3-C4-O7-C8 148°,0.141
4,C1-C2-S3-C4 39°; C2-S3-C4-C5 164°; S3-C4-C5-O6 -62°; C4-C5-O6-H29 -55°; S3-C4-O7-C8 143°; hydrogen bond O6-H···O21 1.92 Å,0.215
5,C1-C2-S3-C4 76°; C2-S3-C4-C5 171°; S3-C4-C5-O6 177°; C4-C5-O6-H29 -72°; S3-C4-O7-C8 129°; hydrogen bond O21-H···N14 1.91 Å,0.228

## C[C@@H](S[C@H](CO)Oc1nc(N(C)C)no1)S(=O)(=O)NCO

conformer,shape,ΔE (eV)
1,C1-C2-S3-C4 57°; C2-S3-C4-C5 -141°; S3-C4-C5-O6 67°; C4-C5-O6-H29 -62°; S3-C4-O7-C8 -139°,0.000
2,C1-C2-S3-C4 -172°; C2-S3-C4-C5 50°; S3-C4-C5-O6 -54°; C4-C5-O6-H29 -49°; S3-C4-O7-C8 -62°; hydrogen bond O6-H···O18 1.91 Å; hydrogen bond N19-H···N9 2.02 Å,0.071
3,C1-C2-S3-C4 -27°; C2-S3-C4-C5 -169°; S3-C4-C5-O6 -40°; C4-C5-O6-H29 -49°; S3-C4-O7-C8 48°; hydrogen bond O6-H···N9 1.93 Å,0.190
4,C1-C2-S3-C4 79°; C2-S3-C4-C5 -131°; S3-C4-C5-O6 -174°; C4-C5-O6-H29 -64°; S3-C4-O7-C8 -133°; hydrogen bond N19-H···N9 2.00 Å,0.196
5,C1-C2-S3-C4 -164°; C2-S3-C4-C5 169°; S3-C4-C5-O6 152°; C4-C5-O6-H29 43°; S3-C4-O7-C8 -160°; hydrogen bond O6-H···N9 1.94 Å,0.205